**Bond dissociation enthalpies (computed, isolated molecules, 298.15 K, ±0.5 kcal/mol)**

CCC(O)CS:

bond  radicals formed                       bond dissociation enthalpy (kcal/mol)
C-C   methyl radical, [CH3] + [CH2]C(O)CS   90.7
C-C   ethyl radical, [CH2]C + O[CH]CS       85.7
C-O   CC[CH]CS + hydroxyl radical, [OH]     96.3
C-C   CC[CH]O + [CH2]S                      82.8
C-S   [CH2]C(O)CC + sulfanyl radical, [SH]  77.2
C-H   [CH2]CC(O)CS + hydrogen atom, [H]     101.5
C-H   C[CH]C(O)CS + hydrogen atom, [H]      100.2
C-H   CC[C](O)CS + hydrogen atom, [H]       93.7
O-H   CCC([O])CS + hydrogen atom, [H]       108.0
C-H   CCC(O)[CH]S + hydrogen atom, [H]      95.5
S-H   CCC(O)C[S] + hydrogen atom, [H]       87.3

CCC(O)Cc1ccc(C)cc1:

bond  radicals formed                                bond dissociation enthalpy (kcal/mol)
C-C   methyl radical, [CH3] + [CH2]C(O)Cc1ccc(C)cc1  90.8
C-C   ethyl radical, [CH2]C + Cc1ccc(C[CH]O)cc1      86.9
C-O   CC[CH]Cc1ccc(C)cc1 + hydroxyl radical, [OH]    97.6
C-C   CC[CH]O + [CH2]c1ccc(C)cc1                     76.2
C-C   [CH2]C(O)CC + Cc1cc[c]cc1                      105.1
C-C   CCC(O)Cc1cc[c]cc1 + methyl radical, [CH3]      103.4
C-H   [CH2]CC(O)Cc1ccc(C)cc1 + hydrogen atom, [H]    101.5
C-H   C[CH]C(O)Cc1ccc(C)cc1 + hydrogen atom, [H]     100.4
C-H   CC[C](O)Cc1ccc(C)cc1 + hydrogen atom, [H]      94.6
O-H   CCC([O])Cc1ccc(C)cc1 + hydrogen atom, [H]      107.3
C-H   CCC(O)[CH]c1ccc(C)cc1 + hydrogen atom, [H]     90.2
C-H   CCC(O)Cc1[c]cc(C)cc1 + hydrogen atom, [H]      112.6
C-H   CCC(O)Cc1c[c]c(C)cc1 + hydrogen atom, [H]      112.5
C-H   [CH2]c1ccc(CC(O)CC)cc1 + hydrogen atom, [H]    91.0

CCC(O)Cc1ccc([N+](=O)[O-])cc1:

bond  radicals formed                                           bond dissociation enthalpy (kcal/mol)
C-C   methyl radical, [CH3] + [CH2]C(O)Cc1ccc([N+](=O)[O-])cc1  91.1
C-C   ethyl radical, [CH2]C + O=[N+]([O-])c1ccc(C[CH]O)cc1      87.0
C-O   CC[CH]Cc1ccc([N+](=O)[O-])cc1 + hydroxyl radical, [OH]    96.8
C-C   CC[CH]O + [CH2]c1ccc([N+](=O)[O-])cc1                     75.4
C-C   [CH2]C(O)CC + O=[N+]([O-])c1cc[c]cc1                      105.4
C-H   [CH2]CC(O)Cc1ccc([N+](=O)[O-])cc1 + hydrogen atom, [H]    101.6
C-H   C[CH]C(O)Cc1ccc([N+](=O)[O-])cc1 + hydrogen atom, [H]     100.1
C-H   CC[C](O)Cc1ccc([N+](=O)[O-])cc1 + hydrogen atom, [H]      94.8
O-H   CCC([O])Cc1ccc([N+](=O)[O-])cc1 + hydrogen atom, [H]      106.8
C-H   CCC(O)[CH]c1ccc([N+](=O)[O-])cc1 + hydrogen atom, [H]     89.7
C-H   CCC(O)Cc1[c]cc([N+](=O)[O-])cc1 + hydrogen atom, [H]      113.6
C-H   CCC(O)Cc1c[c]c([N+](=O)[O-])cc1 + hydrogen atom, [H]      115.5
C-N   CCC(O)Cc1cc[c]cc1 + O=[N+][O-]                            73.8

CCC(O)OC(C)=O:

bond  radicals formed                           bond dissociation enthalpy (kcal/mol)
C-C   methyl radical, [CH3] + [CH2]C(O)OC(C)=O  92.2
C-C   ethyl radical, [CH2]C + CC(=O)O[CH]O      91.2
C-O   CC[CH]OC(C)=O + hydroxyl radical, [OH]    102.9
C-O   CC[CH]O + CC([O])=O                       95.0
C-O   CCC([O])O + acetyl radical, C[C]=O        100.1
C-C   CCC(O)O[C]=O + methyl radical, [CH3]      94.9
C-H   [CH2]CC(O)OC(C)=O + hydrogen atom, [H]    101.8
C-H   C[CH]C(O)OC(C)=O + hydrogen atom, [H]     101.1
C-H   CC[C](O)OC(C)=O + hydrogen atom, [H]      97.5
O-H   CCC([O])OC(C)=O + hydrogen atom, [H]      108.3
C-H   [CH2]C(=O)OC(O)CC + hydrogen atom, [H]    98.5

CCC(O)c1ccc(N)cc1:

bond  radicals formed                               bond dissociation enthalpy (kcal/mol)
C-C   methyl radical, [CH3] + [CH2]C(O)c1ccc(N)cc1  91.3
C-C   ethyl radical, [CH2]C + Nc1ccc([CH]O)cc1      75.3
C-O   CC[CH]c1ccc(N)cc1 + hydroxyl radical, [OH]    83.9
C-C   CC[CH]O + Nc1cc[c]cc1                         100.9
C-N   CCC(O)c1cc[c]cc1 + amino radical, [NH2]       104.2
C-H   [CH2]CC(O)c1ccc(N)cc1 + hydrogen atom, [H]    101.5
C-H   C[CH]C(O)c1ccc(N)cc1 + hydrogen atom, [H]     100.0
C-H   CC[C](O)c1ccc(N)cc1 + hydrogen atom, [H]      84.8
O-H   CCC([O])c1ccc(N)cc1 + hydrogen atom, [H]      106.3
C-H   CCC(O)c1[c]cc(N)cc1 + hydrogen atom, [H]      112.5
C-H   CCC(O)c1c[c]c(N)cc1 + hydrogen atom, [H]      113.2
N-H   CCC(O)c1ccc([NH])cc1 + hydrogen atom, [H]     90.7

CCCC(O)COC:

bond  radicals formed                        bond dissociation enthalpy (kcal/mol)
C-C   methyl radical, [CH3] + [CH2]CC(O)COC  89.4
C-C   ethyl radical, [CH2]C + [CH2]C(O)COC   89.7
C-C   [CH2]CC + COC[CH]O                     86.8
C-O   CCC[CH]COC + hydroxyl radical, [OH]    98.0
C-C   CCC[CH]O + [CH2]OC                     85.5
C-O   [CH2]C(O)CCC + methoxy radical, C[O]   88.0
C-O   CCCC(O)C[O] + methyl radical, [CH3]    84.5
C-H   [CH2]CCC(O)COC + hydrogen atom, [H]    101.4
C-H   C[CH]CC(O)COC + hydrogen atom, [H]     99.0
C-H   CC[CH]C(O)COC + hydrogen atom, [H]     100.5
C-H   CCC[C](O)COC + hydrogen atom, [H]      94.4
O-H   CCCC([O])COC + hydrogen atom, [H]      107.6
C-H   CCCC(O)[CH]OC + hydrogen atom, [H]     97.0
C-H   [CH2]OCC(O)CCC + hydrogen atom, [H]    97.0

CCCC(O)Cc1ccccc1:

bond  radicals formed                              bond dissociation enthalpy (kcal/mol)
C-C   methyl radical, [CH3] + [CH2]CC(O)Cc1ccccc1  89.1
C-C   ethyl radical, [CH2]C + [CH2]C(O)Cc1ccccc1   89.4
C-C   [CH2]CC + O[CH]Cc1ccccc1                     86.8
C-O   CCC[CH]Cc1ccccc1 + hydroxyl radical, [OH]    96.9
C-C   CCC[CH]O + benzyl radical, [CH2]c1ccccc1     75.9
C-C   [CH2]C(O)CCC + phenyl radical, [c]1ccccc1    104.3
C-H   [CH2]CCC(O)Cc1ccccc1 + hydrogen atom, [H]    101.5
C-H   C[CH]CC(O)Cc1ccccc1 + hydrogen atom, [H]     98.5
C-H   CC[CH]C(O)Cc1ccccc1 + hydrogen atom, [H]     99.9
C-H   CCC[C](O)Cc1ccccc1 + hydrogen atom, [H]      94.0
O-H   CCCC([O])Cc1ccccc1 + hydrogen atom, [H]      106.7
C-H   CCCC(O)[CH]c1ccccc1 + hydrogen atom, [H]     90.5
C-H   CCCC(O)Cc1[c]cccc1 + hydrogen atom, [H]      112.5
C-H   CCCC(O)Cc1c[c]ccc1 + hydrogen atom, [H]      112.5
C-H   CCCC(O)Cc1cc[c]cc1 + hydrogen atom, [H]      112.9

CCCC(O)O:

bond  radicals formed                      bond dissociation enthalpy (kcal/mol)
C-C   methyl radical, [CH3] + [CH2]CC(O)O  89.1
C-C   ethyl radical, [CH2]C + [CH2]C(O)O   90.0
C-C   [CH2]CC + O[CH]O                     91.1
C-O   CCC[CH]O + hydroxyl radical, [OH]    100.3
C-H   [CH2]CCC(O)O + hydrogen atom, [H]    101.5
C-H   C[CH]CC(O)O + hydrogen atom, [H]     98.7
C-H   CC[CH]C(O)O + hydrogen atom, [H]     100.4
C-H   CCC[C](O)O + hydrogen atom, [H]      96.0
O-H   CCCC([O])O + hydrogen atom, [H]      105.6